# Acidities of CSCOC(=O)NCC(C)(C)C (computed, isolated molecules, 298.15 K, from a machine-learned potential, ±0.5 kcal/mol)

ion formed: atom; deprotonation enthalpy (kcal/mol)
CSCOC(=O)[N-]CC(C)(C)C: N; 353.7